Conformers of N#CC/C=C/C=C/C=C/c1ccc([N+](=O)[O-])cc1 (computed, gas phase, atoms numbered as in the SMILES, hydrogens last, ±0.1 kcal/mol):

{"conformer": "1", "shape": "C2-C3-C4-C5 0°; C4-C5-C6-C7 180°; C6-C7-C8-C9 -180°; C8-C9-C10-C11 -177°; C12-C13-N14-O15 -179°", "delta_e_kcal_per_mol": 0.00}
{"conformer": "2", "shape": "C2-C3-C4-C5 -124°; C4-C5-C6-C7 180°; C6-C7-C8-C9 -180°; C8-C9-C10-C11 -179°; C12-C13-N14-O15 0°", "delta_e_kcal_per_mol": 0.92}
{"conformer": "3", "shape": "C2-C3-C4-C5 1°; C4-C5-C6-C7 -29°; C6-C7-C8-C9 180°; C8-C9-C10-C11 6°; C12-C13-N14-O15 0°", "delta_e_kcal_per_mol": 3.25}
{"conformer": "4", "shape": "C2-C3-C4-C5 0°; C4-C5-C6-C7 180°; C6-C7-C8-C9 -26°; C8-C9-C10-C11 -13°; C12-C13-N14-O15 180°", "delta_e_kcal_per_mol": 3.33}